# Conformers (computed, gas phase, atoms numbered as in the SMILES, hydrogens last, ±0.004 eV)

## CP(C)n1ccnc1[C@H](O)c1ccc2nncnc2n1

conformer	shape	relative energy (eV)
1	C1-P2-N4-C5 -43°; N7-C8-C9-O10 26°; C8-C9-O10-H30 -19°; C8-C9-C11-C12 135°; hydrogen bond O10-H···N7 2.07 Å	0.000
2	C1-P2-N4-C5 -22°; N7-C8-C9-O10 -131°; C8-C9-O10-H30 -133°; C8-C9-C11-C12 -48°; hydrogen bond O10-H···N20 1.96 Å	0.082
3	C1-P2-N4-C5 -73°; N7-C8-C9-O10 114°; C8-C9-O10-H30 -114°; C8-C9-C11-C12 -63°; hydrogen bond O10-H···N20 1.95 Å	0.112

## NC(F)(F)[C@]1(N)CC[C@H](S(=O)(=O)Nc2cccnc2)[C@H](/C=N\O)C1

conformer	shape	relative energy (eV)
1	H25-N1-C2-F3 -47°; N1-C2-C5-N6 61°; C2-C5-N6-H27 -54°; C8-C9-S10-O11 -95°; C9-S10-N13-C14 -56°; C2 on C5 equatorial; N6 on C5 axial; S10 on C9 axial; C21 on C20 equatorial	0.000
2	H25-N1-C2-F3 90°; N1-C2-C5-N6 55°; C2-C5-N6-H27 -170°; C8-C9-S10-O11 -95°; C9-S10-N13-C14 -56°; C2 on C5 equatorial; N6 on C5 axial; S10 on C9 axial; C21 on C20 equatorial	0.145
3	H25-N1-C2-F3 -168°; N1-C2-C5-N6 61°; C2-C5-N6-H27 63°; C8-C9-S10-O11 -85°; C9-S10-N13-C14 124°; C2 on C5 equatorial; N6 on C5 axial; S10 on C9 axial; C21 on C20 equatorial	0.179
4	H25-N1-C2-F3 -62°; N1-C2-C5-N6 173°; C2-C5-N6-H27 52°; C8-C9-S10-O11 180°; C9-S10-N13-C14 -69°; hydrogen bond N1-H···O12 2.14 Å	0.232
5	H25-N1-C2-F3 68°; N1-C2-C5-N6 -61°; C2-C5-N6-H27 66°; C8-C9-S10-O11 -68°; C9-S10-N13-C14 72°	0.275

## NC(F)(F)[C@]1(N)CC[C@H](S(=O)(=O)Nc2cccnc2)[C@@H](/C=N\O)C1

conformer	shape	relative energy (eV)
1	H25-N1-C2-F3 45°; N1-C2-C5-N6 -178°; C2-C5-N6-H27 -50°; C8-C9-S10-O11 55°; C9-S10-N13-C14 -71°	0.000
2	H25-N1-C2-F3 -56°; N1-C2-C5-N6 64°; C2-C5-N6-H27 68°; C8-C9-S10-O11 64°; C9-S10-N13-C14 120°	0.063
3	H25-N1-C2-F3 -74°; N1-C2-C5-N6 -55°; C2-C5-N6-H27 -72°; C8-C9-S10-O11 49°; C9-S10-N13-C14 -56°	0.070
4	H25-N1-C2-F3 -170°; N1-C2-C5-N6 -45°; C2-C5-N6-H27 87°; C8-C9-S10-O11 -178°; C9-S10-N13-C14 -74°; C2 on C5 axial; N6 on C5 equatorial; S10 on C9 equatorial; C21 on C20 equatorial	0.076
5	H25-N1-C2-F3 -74°; N1-C2-C5-N6 -55°; C2-C5-N6-H27 170°; C8-C9-S10-O11 44°; C9-S10-N13-C14 -73°	0.090

## C#Cc1nn(C(=O)O)nc1Cc1nnn(C[C@H](O)C2CCCC2)n1

conformer	shape	relative energy (eV)
1	N4-N5-C6-O7 180°; N5-C6-O8-H26 0°; N9-C10-C11-C12 -127°; C10-C11-C12-N13 -140°; N14-N15-C16-C17 -57°; hydrogen bond O8-H···N4 1.99 Å; hydrogen bond O18-H···N14 2.19 Å	0.000
2	N4-N5-C6-O7 180°; N5-C6-O8-H26 0°; N9-C10-C11-C12 -121°; C10-C11-C12-N13 -148°; N14-N15-C16-C17 -130°; hydrogen bond O8-H···N4 2.00 Å; hydrogen bond O18-H···N24 2.12 Å	0.000
3	N4-N5-C6-O7 -180°; N5-C6-O8-H26 0°; N9-C10-C11-C12 -126°; C10-C11-C12-N13 -140°; N14-N15-C16-C17 -125°; hydrogen bond O8-H···N4 1.99 Å; hydrogen bond O18-H···N24 2.12 Å	0.031
4	N4-N5-C6-O7 1°; N5-C6-O8-H26 0°; N9-C10-C11-C12 -136°; C10-C11-C12-N13 -127°; N14-N15-C16-C17 -68°; hydrogen bond O8-H···N9 1.99 Å; hydrogen bond O18-H···N14 2.20 Å	0.062
5	N4-N5-C6-O7 0°; N5-C6-O8-H26 0°; N9-C10-C11-C12 -122°; C10-C11-C12-N13 -141°; N14-N15-C16-C17 -129°; hydrogen bond O8-H···N9 2.00 Å; hydrogen bond O18-H···N24 2.14 Å	0.069

## CC(=O)NCNCNC(C)=O

conformer	shape	relative energy (eV)
1	C1-C2-N4-C5 179°; C2-N4-C5-N6 -96°; N4-C5-N6-C7 70°; C5-N6-C7-N8 52°; N6-C7-N8-C9 67°; hydrogen bond N8-H···O3 2.15 Å	0.000
2	C1-C2-N4-C5 173°; C2-N4-C5-N6 -67°; N4-C5-N6-C7 -52°; C5-N6-C7-N8 -70°; N6-C7-N8-C9 95°; hydrogen bond N4-H···O11 2.16 Å	0.012
3	C1-C2-N4-C5 176°; C2-N4-C5-N6 97°; N4-C5-N6-C7 -77°; C5-N6-C7-N8 64°; N6-C7-N8-C9 65°; hydrogen bond N8-H···O3 2.10 Å	0.038
4	C1-C2-N4-C5 -174°; C2-N4-C5-N6 115°; N4-C5-N6-C7 176°; C5-N6-C7-N8 60°; N6-C7-N8-C9 65°	0.231
5	C1-C2-N4-C5 -176°; C2-N4-C5-N6 71°; N4-C5-N6-C7 175°; C5-N6-C7-N8 -173°; N6-C7-N8-C9 -151°	0.330

## CC(=O)NCC(=O)N(C)Cc1ccccc1

conformer	shape	relative energy (eV)
1	C1-C2-N4-C5 180°; C2-N4-C5-C6 179°; N4-C5-C6-O7 -1°; C5-C6-N8-C9 9°; C6-N8-C10-C11 -97°	0.000
2	C1-C2-N4-C5 178°; C2-N4-C5-C6 -175°; N4-C5-C6-O7 2°; C5-C6-N8-C9 177°; C6-N8-C10-C11 98°	0.020
3	C1-C2-N4-C5 179°; C2-N4-C5-C6 178°; N4-C5-C6-O7 2°; C5-C6-N8-C9 177°; C6-N8-C10-C11 100°	0.022
4	C1-C2-N4-C5 165°; C2-N4-C5-C6 -85°; N4-C5-C6-O7 -20°; C5-C6-N8-C9 -178°; C6-N8-C10-C11 -101°	0.055